**Conformers of C[S@@](=O)[C@@H]1C(=O)NC(=O)[C@H]1c1ccc(C#N)cc1, calculated (gas phase, atoms numbered as in the SMILES, hydrogens last, ±0.1 kcal/mol)**

conformer  shape                                    energy above the lowest (kcal/mol)
1          C1-S2-C4-C5 48°; C8-C10-C11-C12 -167°    0.00
2          C1-S2-C4-C5 -62°; C8-C10-C11-C12 46°     0.90
3          C1-S2-C4-C5 -169°; C8-C10-C11-C12 -102°  5.30